Calculated effects of one substituent (gas phase, 298.15 K, machine-learned potential, ±3 kJ/mol)

Bond dissociation enthalpy

substituent	molecule	product	bond dissociation enthalpy (kJ/mol)
mercapto	NC(=O)c1ccc(S)o1	NC(=O)c1c[c]c(S)o1 + [H]	498.1
phenyl	NC(=O)c1ccc(-c2ccccc2)o1	NC(=O)c1c[c]c(-c2ccccc2)o1 + [H]	501.1
isopropyl	CC(C)c1ccc(C(N)=O)o1	CC(C)c1[c]cc(C(N)=O)o1 + [H]	502.2
methyl	Cc1ccc(C(N)=O)o1	Cc1[c]cc(C(N)=O)o1 + [H]	502.4
vinyl	C=Cc1ccc(C(N)=O)o1	C=Cc1[c]cc(C(N)=O)o1 + [H]	502.9
H	NC(=O)c1ccco1	NC(=O)c1c[c]co1 + [H]	503.0
benzyl	NC(=O)c1ccc(Cc2ccccc2)o1	NC(=O)c1c[c]c(Cc2ccccc2)o1 + [H]	503.3
methylthio	CSc1ccc(C(N)=O)o1	CSc1[c]cc(C(N)=O)o1 + [H]	503.7
formyl	NC(=O)c1ccc(C=O)o1	NC(=O)c1c[c]c(C=O)o1 + [H]	503.8
amino	NC(=O)c1ccc(N)o1	NC(=O)c1c[c]c(N)o1 + [H]	505.4
azidocarbonyl	[N-]=[N+]=NC(=O)c1ccc(C(N)=O)o1	[N-]=[N+]=NC(=O)c1[c]cc(C(N)=O)o1 + [H]	506.0
nitroamino	NC(=O)c1ccc(N[N+](=O)[O-])o1	NC(=O)c1c[c]c(N[N+](=O)[O-])o1 + [H]	507.0
hydroxy	NC(=O)c1ccc(O)o1	NC(=O)c1c[c]c(O)o1 + [H]	507.3
cyano	N#Cc1ccc(C(N)=O)o1	N#Cc1[c]cc(C(N)=O)o1 + [H]	507.4
peroxycarboxy	NC(=O)c1ccc(C(=O)OO)o1	NC(=O)c1c[c]c(C(=O)OO)o1 + [H]	507.7
acetamido	CC(=O)Nc1ccc(C(N)=O)o1	CC(=O)Nc1[c]cc(C(N)=O)o1 + [H]	509.6
nitro	NC(=O)c1ccc([N+](=O)[O-])o1	NC(=O)c1c[c]c([N+](=O)[O-])o1 + [H]	511.8

Exchange of bromine for amino with N

substituent	molecule	product	reaction enthalpy (kJ/mol)
dihydroxyboryl	OB(O)CCC(Br)C(F)(F)F	NC(CCB(O)O)C(F)(F)F + Br	-11.4
trifluoromethoxy	FC(F)(F)OCCC(Br)C(F)(F)F	NC(CCOC(F)(F)F)C(F)(F)F + Br	-3.4
4-cyanophenyl	N#Cc1ccc(CCC(Br)C(F)(F)F)cc1	N#Cc1ccc(CCC(N)C(F)(F)F)cc1 + Br	-1.5
4-chlorophenyl	FC(F)(F)C(Br)CCc1ccc(Cl)cc1	NC(CCc1ccc(Cl)cc1)C(F)(F)F + Br	-0.1
H	CCC(Br)C(F)(F)F	CCC(N)C(F)(F)F + Br	0.2
carbamoyl	NC(=O)CCC(Br)C(F)(F)F	NC(=O)CCC(N)C(F)(F)F + Br	0.5
2-oxopropyl	CC(=O)CCCC(Br)C(F)(F)F	CC(=O)CCCC(N)C(F)(F)F + Br	0.8
methoxycarbonyl	COC(=O)CCC(Br)C(F)(F)F	COC(=O)CCC(N)C(F)(F)F + Br	3.0
propargyl	C#CCCCC(Br)C(F)(F)F	C#CCCCC(N)C(F)(F)F + Br	4.5

Hydrolysis of the C(=O)-O bond with O

substituent	molecule	product	reaction enthalpy (kJ/mol)
fluoro	CC(C)c1cccc(C(=O)OCF)c1	CC(C)c1cccc(C(=O)O)c1 + OCF	-0.9
methylsulfonyl	CC(C)c1cccc(C(=O)OCS(C)(=O)=O)c1	CC(C)c1cccc(C(=O)O)c1 + CS(=O)(=O)CO	0.1
nitro	CC(C)c1cccc(C(=O)OC[N+](=O)[O-])c1	CC(C)c1cccc(C(=O)O)c1 + O=[N+]([O-])CO	0.4
acetyl	CC(=O)COC(=O)c1cccc(C(C)C)c1	CC(=O)CO + CC(C)c1cccc(C(=O)O)c1	2.7
formyl	CC(C)c1cccc(C(=O)OCC=O)c1	CC(C)c1cccc(C(=O)O)c1 + O=CCO	2.7
chloro	CC(C)c1cccc(C(=O)OCCl)c1	CC(C)c1cccc(C(=O)O)c1 + OCCl	3.1
bromo	CC(C)c1cccc(C(=O)OCBr)c1	CC(C)c1cccc(C(=O)O)c1 + OCBr	3.4
methoxy	COCOC(=O)c1cccc(C(C)C)c1	CC(C)c1cccc(C(=O)O)c1 + COCO	4.8
carbamoyl	CC(C)c1cccc(C(=O)OCC(N)=O)c1	CC(C)c1cccc(C(=O)O)c1 + NC(=O)CO	6.0
aminomethyl	CC(C)c1cccc(C(=O)OCCN)c1	CC(C)c1cccc(C(=O)O)c1 + NCCO	11.4
acetamido	CC(=O)NCOC(=O)c1cccc(C(C)C)c1	CC(=O)NCO + CC(C)c1cccc(C(=O)O)c1	12.4
ethynyl	C#CCOC(=O)c1cccc(C(C)C)c1	C#CCO + CC(C)c1cccc(C(=O)O)c1	13.6
mercapto	CC(C)c1cccc(C(=O)OCS)c1	CC(C)c1cccc(C(=O)O)c1 + OCS	13.7
hydroxy	CC(C)c1cccc(C(=O)OCO)c1	CC(C)c1cccc(C(=O)O)c1 + OCO	14.9
cyclopropyl	CC(C)c1cccc(C(=O)OCC2CC2)c1	CC(C)c1cccc(C(=O)O)c1 + OCC1CC1	17.6
methyl	CCOC(=O)c1cccc(C(C)C)c1	CC(C)c1cccc(C(=O)O)c1 + CCO	20.2
isopropyl	CC(C)COC(=O)c1cccc(C(C)C)c1	CC(C)CO + CC(C)c1cccc(C(=O)O)c1	20.7
ethyl	CCCOC(=O)c1cccc(C(C)C)c1	CC(C)c1cccc(C(=O)O)c1 + CCCO	20.9
tert-butyl	CC(C)c1cccc(C(=O)OCC(C)(C)C)c1	CC(C)(C)CO + CC(C)c1cccc(C(=O)O)c1	21.6
amino	CC(C)c1cccc(C(=O)OCN)c1	CC(C)c1cccc(C(=O)O)c1 + NCO	22.2